## Isomers (calculated, isolated molecules, 298.15 K, ±0.2 kcal/mol)

### C8H14O

isomer	ΔH relative to the lowest isomer listed (kcal/mol)
C=C[C@H]1CC[C@@H](CO)C1	0.0
C=C[C@H]1CC[C@H](CO)C1	0.0

### C10H15F3N2O4S3

isomer	ΔH relative to the lowest isomer listed (kcal/mol)
COCN(CC#CSC(F)(F)F)[C@H]1SC[C@]1(OC)S(N)(=O)=O	0.0
COCN(CC#CSC(F)(F)F)[C@H]1SC[C@@]1(OC)S(N)(=O)=O	3.4

### C7H8N2O3

isomer	ΔH relative to the lowest isomer listed (kcal/mol)
CO[C@H]1C(=O)NC(=O)[C@@H]1CC#N	0.0
CO[C@H]1C(=O)NC(=O)[C@H]1CC#N	0.3